**Deprotonation enthalpies, computed (isolated molecules, 298.15 K, machine-learned potential, ±1.9 kJ/mol)**

**CC(C)(C)S**

ion formed	atom	deprotonation enthalpy (kJ/mol)
CC(C)(C)[S-]	S	1477.3

**CC(C)(C=O)CC#N**

ion formed	atom	deprotonation enthalpy (kJ/mol)
CC(C)(C=O)[CH-]C#N	C	1508.4

**CC(C)(C=O)CC(=O)O**

ion formed	atom	deprotonation enthalpy (kJ/mol)
CC(C)(C=O)CC(=O)[O-]	O	1413.2
CC(C)(C=O)[CH-]C(=O)O	C	1493.2